**Deprotonation enthalpies, computed (isolated molecules, 298.15 K, from a machine-learned potential, ±2 kJ/mol)**

**CC(N)c1ccc(F)cc1**

{"ion_formed": "CC([NH-])c1ccc(F)cc1", "atom": "N", "deprotonation_enthalpy_kj_per_mol": 1614.2}

**CC(C)CC(=O)CC(=O)OO**

{"ion_formed": "CC(C)CC(=O)[CH-]C(=O)OO", "atom": "C", "deprotonation_enthalpy_kj_per_mol": 1383.8}
{"ion_formed": "CC(C)CC(=O)CC(=O)O[O-]", "atom": "O", "deprotonation_enthalpy_kj_per_mol": 1466.9}
{"ion_formed": "CC(C)[CH-]C(=O)CC(=O)OO", "atom": "C", "deprotonation_enthalpy_kj_per_mol": 1474.1}

**NC(=O)C(O)(O)CCO**

{"ion_formed": "[NH-]C(=O)C(O)(O)CCO", "atom": "N", "deprotonation_enthalpy_kj_per_mol": 1413.5}
{"ion_formed": "NC(=O)C([O-])(O)CCO", "atom": "O", "deprotonation_enthalpy_kj_per_mol": 1432.5}

**C=Cc1nc(C#N)c[nH]1**

{"ion_formed": "C=Cc1nc(C#N)c[n-]1", "atom": "N", "deprotonation_enthalpy_kj_per_mol": 1369.1}